**Computed electron affinities of radicals (isolated molecules, 298.15 K, ±2 kJ/mol)**

radical: anion | electron affinity (kJ/mol)
- CO[C](N)C(=O)NC[N+](=O)[O-]: CO[C-](N)C(=O)NC[N+](=O)[O-] | 131.4
- CO[CH]C(=O)c1cccc(NC(C)=O)c1: CO[CH-]C(=O)c1cccc(NC(C)=O)c1 | 185.3
- COC([NH])C(=O)NC[N+](=O)[O-]: COC([NH-])C(=O)NC[N+](=O)[O-] | 212.6
- [CH2]C(=O)Nc1cccc(C(=O)COC)c1: [CH2-]C(=O)Nc1cccc(C(=O)COC)c1 | 214.5
- CC(=O)[C](O)C=CC(=O)[Si](C)(C)C: CC(=O)[C-](O)C=CC(=O)[Si](C)(C)C | 238.7
- [CH2]C(=O)C(O)C=CC(=O)[Si](C)(C)C: [CH2-]C(=O)C(O)C=CC(=O)[Si](C)(C)C | 251.0
- CC(=O)C([O])C=CC(=O)[Si](C)(C)C: CC(=O)C([O-])C=CC(=O)[Si](C)(C)C | 273.3
- COCC(=O)c1cccc([N]C(C)=O)c1: COCC(=O)c1cccc([N-]C(C)=O)c1 | 294.6
- CC(=O)[N]c1cccc2cc([N+](=O)[O-])[nH]c12: CC(=O)[N-]c1cccc2cc([N+](=O)[O-])[nH]c12 | 310.4
- CC(=O)Nc1cccc2c1[N]C([N+](=O)[O-])=C2: CC(=O)Nc1cccc2cc([N+](=O)[O-])[n-]c12 | 333.2
- COC(N)C(=O)[N]C[N+](=O)[O-]: COC(N)C(=O)[N-]C[N+](=O)[O-] | 357.9